A molecule relaxed and distorted: calculated positions (Å); atoms in the order of the SMILES, hydrogens last

CC[C@H]1COC(=O)[C@H]1NC(C)=O

0.40 eV higher:
atom	x (Å)	y (Å)	z (Å)
C1	-2.73	0.83	-0.58
C2	-1.24	0.80	-0.36
C3	-0.62	-0.58	-0.72
C4	-0.61	-0.80	-2.27
O5	0.62	-0.15	-2.74
C6	1.47	-0.03	-1.67
O7	2.52	0.53	-1.75
C8	0.86	-0.65	-0.47
N9	1.38	0.00	0.72
C10	1.04	-0.47	1.96
C11	1.77	0.21	3.09
O12	0.29	-1.36	2.15
H13	-2.98	0.69	-1.71
H14	-3.25	0.05	-0.04
H15	-3.14	1.82	-0.31
H16	-0.71	1.56	-1.00
H17	-1.03	0.98	0.66
H18	-1.16	-1.38	-0.21
H19	-0.56	-1.88	-2.46
H20	-1.42	-0.36	-2.83
H21	1.17	-1.67	-0.42
H22	2.14	0.68	0.59
H23	2.33	1.11	2.80
H24	2.55	-0.46	3.54
H25	1.10	0.46	3.90

Relaxed:
atom	x (Å)	y (Å)	z (Å)
C1	-2.73	0.85	-0.63
C2	-1.23	0.79	-0.38
C3	-0.63	-0.56	-0.73
C4	-0.58	-0.82	-2.24
O5	0.64	-0.19	-2.70
C6	1.48	-0.03	-1.67
O7	2.53	0.54	-1.75
C8	0.87	-0.65	-0.43
N9	1.38	0.02	0.73
C10	1.09	-0.45	1.97
C11	1.82	0.22	3.11
O12	0.29	-1.35	2.14
H13	-2.98	0.70	-1.68
H14	-3.25	0.09	-0.05
H15	-3.13	1.82	-0.34
H16	-0.72	1.58	-0.95
H17	-1.03	0.99	0.67
H18	-1.17	-1.35	-0.22
H19	-0.52	-1.88	-2.47
H20	-1.40	-0.37	-2.79
H21	1.15	-1.71	-0.41
H22	2.15	0.66	0.59
H23	2.32	1.14	2.81
H24	2.55	-0.48	3.51
H25	1.10	0.43	3.90